# Geometry and vibrations, computed (isolated molecules, Å, at the energy minimum)

## NCC[P@@H]CF, C3H9FNP

15
C3H9FNP
C -0.4480 1.8189 0.8090
H 0.7656 0.5648 -1.8774
P 1.2250 1.1798 0.3861
H -1.2137 -0.4717 -0.8683
H -0.3479 2.5574 1.6038
N -0.1193 -1.8312 0.3710
C -0.2637 -1.0130 -0.8286
H 1.3171 0.2862 1.4725
H 1.8253 -0.5809 -1.0802
H -0.4441 -1.3098 1.1745
H -0.7106 -2.6479 0.3036
H -0.2365 -1.6790 -1.6923
C 0.8910 -0.0267 -0.9670
F -1.3514 0.8503 1.2570
H -0.8887 2.3028 -0.0637

Vibrational wavenumbers, cm⁻¹: 85, 122, 173, 186, 241, 285, 371, 472, 625, 678, 689, 773, 874, 908, 934, 957, 1017, 1048, 1126, 1158, 1231, 1271, 1318, 1351, 1361, 1425, 1446, 1475, 1514, 1667, 2432, 3011, 3034, 3053, 3068, 3087, 3113, 3515, 3596
Zero-point energy: 3.390 eV
Entropy at 298.15 K (vibrations below 60 cm^-1 counted as 60): 362.2 J/(mol K)
Rotational constants (GHz): 3.312, 2.301, 1.625

## NCC[P@@H][N+](=O)[O-], C2H7N2O2P

14
C2H7N2O2P
H 1.2713 1.2832 0.7270
H -0.0897 -0.8730 -1.4354
H -2.3590 -0.5514 -0.2285
P 1.2431 -0.0823 0.4092
O 3.4010 0.8958 -0.7260
H -1.2290 -1.6300 0.5882
H -1.6423 1.1708 1.3023
N 2.4568 0.1504 -0.9517
N -1.3215 0.2302 1.4931
C -1.3956 -0.5961 0.2864
O 2.3223 -0.5150 -1.9721
C -0.2711 -0.1564 -0.6365
H -1.9018 -0.1376 2.2339
H -0.4843 0.8114 -1.0898

Vibrational wavenumbers, cm⁻¹: 48, 74, 110, 176, 238, 310, 337, 412, 491, 589, 716, 742, 839, 850, 908, 923, 966, 1008, 1079, 1112, 1225, 1298, 1331, 1361, 1416, 1472, 1520, 1545, 1661, 2477, 3021, 3064, 3089, 3132, 3506, 3597
Zero-point energy: 2.891 eV
Entropy at 298.15 K (vibrations below 60 cm^-1 counted as 60): 380.3 J/(mol K)
Rotational constants (GHz): 5.596, 1.158, 1.014

## NCC[P@@H]c1ccc(N)cc1, C8H13N2P

24
C8H13N2P
H -1.0615 2.4948 -2.3082
H 1.9345 1.4103 -3.9741
H 2.0408 -0.4530 -2.4479
H 0.7354 2.5616 -3.9123
C -0.8190 -0.4429 -0.5998
N 0.9302 -0.3321 3.6552
C 0.4058 -0.8660 -1.1244
C 0.5775 1.1189 -2.4936
H 0.9189 -0.3499 1.5837
C -1.3324 0.7751 -1.0558
C 0.4113 -0.8651 2.3988
H -1.6175 -1.2840 3.0149
N 1.2968 1.9160 -3.3828
P -1.7880 -1.3898 0.6169
H -1.0164 -2.5743 0.5610
H 0.7016 -1.9154 2.3330
C -0.6451 1.5520 -1.9771
H -1.4073 0.2961 2.2852
H 0.7344 0.6583 3.7200
C -1.0979 -0.7505 2.2139
H 0.4657 -0.7691 4.4408
H 0.8311 -1.8065 -0.7996
C 1.0932 -0.1040 -2.0580
H -2.2919 1.1194 -0.6899

Vibrational wavenumbers, cm⁻¹: 31, 52, 72, 118, 166, 223, 241, 274, 292, 324, 372, 390, 405, 411, 518, 608, 645, 648, 679, 717, 736, 826, 831, 833, 844, 861, 881, 956, 967, 975, 1032, 1057, 1090, 1098, 1105, 1133, 1144, 1204, 1244, 1307, 1309, 1310, 1354, 1380, 1397, 1453, 1454, 1504, 1541, 1618, 1648, 1664, 1669, 2391, 3020, 3044, 3066, 3100, 3163, 3168, 3180, 3185, 3497, 3570, 3582, 3673
Zero-point energy: 5.471 eV
Entropy at 298.15 K (vibrations below 60 cm^-1 counted as 60): 451.3 J/(mol K)
Rotational constants (GHz): 1.640, 0.500, 0.443

## NCC[P@@H]c1ccco1, C6H10NOP

19
C6H10NOP
H 1.7928 -0.2148 0.2211
C -2.2910 -0.3328 0.7573
C 1.4788 0.8261 0.3070
P 0.1321 0.9893 1.5672
C -0.9554 -0.3419 1.0247
C -2.6387 -1.6496 0.3231
H -1.2499 -3.3854 0.1225
C -1.4875 -2.3637 0.3560
H 0.7424 2.4048 -0.9578
H -2.9402 0.5189 0.8608
H 2.8730 1.7484 -1.8519
H 2.2879 0.2917 -2.2587
O -0.4513 -1.5954 0.7763
H 0.1434 0.8179 -1.3800
N 2.0276 1.2589 -2.1160
H 2.3300 1.4056 0.6729
H -3.6066 -2.0126 0.0282
C 1.0338 1.3578 -1.0537
H 0.7788 0.2768 2.6012

Vibrational wavenumbers, cm⁻¹: 39, 47, 79, 159, 191, 248, 273, 309, 396, 458, 607, 638, 726, 742, 760, 803, 838, 864, 884, 896, 900, 920, 933, 1025, 1073, 1086, 1096, 1105, 1148, 1188, 1235, 1244, 1307, 1389, 1400, 1406, 1465, 1505, 1506, 1599, 1664, 2403, 3033, 3045, 3078, 3102, 3257, 3267, 3286, 3497, 3582
Zero-point energy: 4.197 eV
Entropy at 298.15 K (vibrations below 60 cm^-1 counted as 60): 410.7 J/(mol K)
Rotational constants (GHz): 2.278, 0.834, 0.718

## NCP, CH6NP

9
CH6NP
P -0.6194 1.3312 0.5927
C -0.3387 -0.0104 -0.6684
H -0.0080 0.4855 -1.5815
H -0.8164 0.4748 1.7005
H -1.3174 -0.4339 -0.8952
N 0.5825 -1.0960 -0.3638
H 1.4977 -0.7214 -0.1501
H 0.2765 -1.5840 0.4678
H 0.7432 1.5542 0.8981

Vibrational wavenumbers, cm⁻¹: 210, 271, 323, 635, 643, 832, 909, 927, 1097, 1128, 1157, 1311, 1390, 1470, 1665, 2398, 2406, 3052, 3100, 3500, 3584
Zero-point energy: 1.984 eV
Entropy at 298.15 K (vibrations below 60 cm^-1 counted as 60): 286.3 J/(mol K)
Rotational constants (GHz): 28.181, 5.088, 4.710